Calculated geometry and vibrations (gas phase, Å, at the energy minimum)

NCC(=S)[C@@H]1CO1, C4H7NOS

Harmonic vibrations (cm^-1): 60, 83, 201, 250, 284, 311, 371, 448, 658, 728, 850, 866, 884, 932, 1035, 1069, 1105, 1123, 1161, 1178, 1240, 1261, 1285, 1318, 1415, 1429, 1520, 1527, 1651, 3037, 3104, 3120, 3175, 3227, 3494, 3583
Zero-point energy: 70.0 kcal/mol
Entropy at 298.15 K (vibrations below 60 cm^-1 counted as 60): 364.5 J/(mol K)
Rotational constants (GHz): 2.884, 1.820, 1.287

14
NCC(=S)[C@@H]1CO1
O 0.2637 1.2234 -1.6218
C -0.1717 1.8090 -0.3996
H -0.7725 -0.8704 -1.0621
H -0.7987 -1.3872 1.8148
C -0.2938 -1.2274 -0.1512
H -0.0277 2.8789 -0.3274
H 2.0004 1.4179 -0.4062
H -1.0833 1.3991 0.0137
S 2.1872 -1.0173 0.9826
H -2.0763 -1.4821 0.8117
H -0.0102 -2.2731 -0.2842
C 1.0245 0.9521 -0.4392
C 0.9633 -0.4280 0.0949
N -1.2049 -0.9949 0.9741

CCNC(=O)[C@@H](CN)SC, C6H14N2OS

Harmonic vibrations (cm^-1): 38, 57, 62, 91, 147, 162, 169, 204, 235, 246, 270, 320, 321, 362, 442, 530, 670, 700, 738, 741, 777, 810, 876, 903, 923, 967, 988, 997, 1026, 1106, 1126, 1142, 1172, 1188, 1251, 1288, 1319, 1340, 1360, 1369, 1396, 1416, 1430, 1469, 1487, 1492, 1499, 1508, 1511, 1600, 1659, 1720, 3018, 3041, 3050, 3066, 3080, 3082, 3110, 3122, 3136, 3143, 3160, 3490, 3500, 3586
Zero-point energy: 130.4 kcal/mol
Entropy at 298.15 K (vibrations below 60 cm^-1 counted as 60): 467.0 J/(mol K)
Rotational constants (GHz): 1.342, 0.855, 0.662

24
CCNC(=O)[C@@H](CN)SC
H -3.7494 -0.8855 1.3751
H -1.5743 -1.4518 2.4741
N 1.9044 -1.7531 -0.0730
O -0.6096 1.7261 0.6900
H -2.6797 -1.7031 0.2295
H 2.5576 -0.2344 1.1838
H 0.7296 2.7681 -2.2966
H -0.3000 1.8725 -3.4335
H -2.8818 0.0517 0.1532
H 0.1528 -1.3151 0.8327
C 0.0085 0.6767 0.5534
H 1.7943 -1.9494 -1.0606
C 0.0329 1.9396 -2.4005
H -1.7908 0.2947 2.3697
H -0.8170 2.0878 -1.7411
H 2.6091 -2.3894 0.2737
C 2.3464 -0.3682 0.1223
C -2.8121 -0.8011 0.8258
H 3.2567 -0.1308 -0.4351
S 0.8544 0.3795 -2.0334
H 1.7124 1.6442 -0.2087
C -1.6476 -0.6116 1.7851
N -0.3775 -0.4937 1.0970
C 1.2807 0.6462 -0.2830

C[Si](C)(C)[C@@H]1COC(=O)[C@@H]1Oc1ccccc1, C13H18O3Si

Harmonic vibrations (cm^-1): 29, 48, 53, 65, 90, 120, 150, 152, 160, 173, 174, 183, 197, 207, 222, 225, 269, 300, 358, 420, 424, 501, 509, 543, 621, 627, 645, 680, 697, 704, 705, 707, 734, 762, 767, 770, 813, 840, 844, 865, 868, 886, 902, 912, 964, 982, 999, 1000, 1019, 1042, 1048, 1067, 1104, 1118, 1171, 1196, 1201, 1226, 1260, 1264, 1287, 1289, 1293, 1297, 1318, 1329, 1361, 1366, 1407, 1458, 1461, 1463, 1469, 1473, 1480, 1492, 1528, 1533, 1640, 1649, 1837, 3024, 3024, 3026, 3028, 3072, 3094, 3104, 3106, 3106, 3110, 3115, 3128, 3139, 3184, 3191, 3201, 3211, 3218
Zero-point energy: 178.8 kcal/mol
Entropy at 298.15 K (vibrations below 60 cm^-1 counted as 60): 574.7 J/(mol K)
Rotational constants (GHz): 0.617, 0.316, 0.238

35
C[Si](C)(C)[C@@H]1COC(=O)[C@@H]1Oc1ccccc1
C 2.7944 0.3995 -2.9169
C -2.1279 0.0009 -1.1909
H -0.9542 0.1922 3.6966
C 1.9739 0.6608 -1.8303
O 0.8073 -0.7029 3.1566
H -4.3714 1.4370 0.7628
H 2.1964 -2.3457 -0.2572
H 3.6066 -2.8094 -2.2195
H -1.1560 -0.0080 -1.6857
C -0.2952 0.1725 2.8336
Si -2.0093 0.7295 0.5215
C 2.3289 -1.5897 -1.0165
H -2.8134 0.5845 -1.8075
O 0.9118 0.0189 0.1497
C -1.3026 2.4546 0.4730
C -3.6993 0.7810 1.3180
C 1.1620 -1.4250 2.0749
H -1.9086 3.0881 -0.1772
H 0.1125 1.1679 2.6604
H 0.0568 -1.8688 0.2480
H -1.5651 -1.2627 1.8960
H -0.2812 2.4522 0.0946
H -4.1546 -0.2099 1.3503
C 0.2741 -1.0165 0.8902
H 2.9726 1.1756 -3.6477
H 1.5057 1.6263 -1.6988
C 3.1444 -1.8376 -2.1196
O 2.0379 -2.2413 2.0935
C 1.7403 -0.3373 -0.8865
H -1.2978 2.9138 1.4630
H -3.6453 1.1569 2.3413
H 4.0177 -1.0582 -3.9184
C 3.3802 -0.8548 -3.0705
H -2.5039 -1.0234 -1.1623
C -0.9376 -0.4214 1.5814